## Computed geometry (isolated molecules, Å, at the energy minimum)

42
C15H24N2O
C -0.71 -3.00 0.46
H -1.70 1.39 2.20
H 0.66 -2.81 2.12
C -0.40 5.41 -2.20
H 0.18 -0.39 2.26
H 1.46 -4.62 -0.21
N 0.68 3.58 -2.97
H -0.27 -0.60 -0.70
C -1.45 -1.69 0.72
H -2.41 -1.73 0.20
H -1.51 4.24 -0.78
C 1.72 -2.07 0.39
C -0.17 3.23 -2.03
C -0.44 1.84 -1.56
H 0.51 1.30 -1.52
O -1.06 1.94 -0.29
C 0.69 -3.01 1.05
H -1.29 -3.83 0.87
C -0.69 -0.42 0.30
H 1.52 -2.08 -0.69
H -1.68 -1.62 1.79
H 1.74 -4.97 1.51
C 1.66 -4.18 0.77
C 0.54 4.94 -3.08
H -3.00 0.26 1.79
H 2.47 -0.60 1.76
C 2.80 -3.13 0.68
H 2.29 -0.02 0.12
C 1.82 -0.64 0.88
H -0.76 6.39 -1.99
C 0.45 -0.05 1.26
C -2.41 1.10 1.42
H 3.25 -2.96 1.66
H 0.54 1.03 1.31
H -3.08 1.94 1.24
H -2.42 0.44 -0.62
C -1.69 0.74 0.14
H 3.59 -3.29 -0.06
H -0.63 -3.17 -0.62
N -0.85 4.29 -1.54
H -1.10 1.32 -2.26
H 1.13 5.51 -3.78
SMILES: C[C@@H](OCc1ncc[nH]1)C1CC[C@H]2CC[C@@H]2CC1

22
C5H6N6O5
N 0.67 -2.95 1.50
N -2.94 3.58 -1.93
N -3.02 4.40 -0.01
O 0.76 -3.40 2.63
C -2.14 2.91 -1.06
C 2.95 -3.14 0.60
C 1.88 -2.16 1.01
N 0.74 -0.31 0.35
C -1.33 1.75 -1.48
H 2.15 -1.54 1.87
O -0.66 1.24 -0.40
C 0.12 0.16 -0.65
H 3.17 -3.80 1.44
H 3.84 -2.59 0.32
H -3.30 5.02 0.74
N -3.50 4.53 -1.24
H 2.61 -3.72 -0.25
O -0.27 -3.11 0.73
H 0.17 -0.22 -1.66
N -2.18 3.41 0.16
O 1.54 -1.39 -0.09
O -1.27 1.32 -2.59
SMILES: C[C@@H](O/N=C/OC(=O)c1nn[nH]n1)[N+](=O)[O-]

22
C5H6N6O5
C 1.71 1.95 0.17
O -2.02 -1.20 2.16
O -2.10 -3.36 2.45
N 0.84 -1.25 1.29
C 1.39 -0.12 1.16
H 1.02 5.32 -2.57
C 1.18 2.82 -0.91
H -2.38 -3.79 -0.25
N 0.92 4.42 -2.13
C -1.76 -2.94 -0.51
H -1.15 -3.19 -1.38
O -0.16 -1.45 0.32
N 1.67 4.03 -1.12
H -0.20 -3.40 0.95
H -2.39 -2.09 -0.75
N 0.03 3.53 -2.54
C -0.86 -2.59 0.64
O 1.02 0.77 0.19
N 0.18 2.49 -1.76
O 2.60 2.24 0.90
H 2.18 0.17 1.83
N -1.73 -2.35 1.87
SMILES: C[C@@H](O/N=C\OC(=O)c1nn[nH]n1)[N+](=O)[O-]

30
C6H14BN2O6P
H -2.31 -0.61 -0.12
B -0.11 2.03 -0.48
H 1.84 -1.62 0.36
H -2.26 1.90 0.10
N 1.82 -0.56 -2.01
H -1.07 1.07 -1.91
C 0.42 1.56 2.78
H 0.65 0.91 3.62
O 1.08 2.60 -0.16
H 1.08 -2.85 -3.16
O 0.35 -0.37 0.49
H -1.65 -2.20 0.27
H -0.42 -1.21 2.21
P -1.20 1.07 2.09
H 1.22 1.53 2.05
C 0.89 -1.59 -1.38
O 2.61 -0.02 -1.27
H 1.74 2.44 -0.84
H -1.36 3.13 0.94
O -0.31 -1.70 -2.03
C -1.29 2.11 0.56
C -0.75 -0.58 1.38
C 0.63 -2.78 -2.18
N 0.88 -1.62 0.03
H -2.74 -1.38 1.40
H 0.34 2.58 3.17
C -1.94 -1.23 0.69
H 0.37 -3.69 -1.66
O 1.72 -0.40 -3.21
O -0.23 1.49 -1.74
SMILES: C[C@@H](ON[C@@]1([N+](=O)[O-])CO1)[P@@](C)CB(O)O